## Computed vibrations (gas phase, harmonic)

### C[C@H]1N[C@H]1N[C@]12CCC[C@@H]1CC[C@@H](C(=O)[C@@H]1CC[C@H](CCO)C1)C2, C20H34N2O2

Vibrational wavenumbers, cm⁻¹: 11, 19, 30, 37, 54, 78, 83, 99, 106, 120, 125, 142, 160, 171, 195, 198, 218, 232, 246, 258, 272, 294, 303, 326, 343, 349, 372, 391, 441, 457, 461, 483, 498, 530, 559, 587, 602, 635, 643, 678, 721, 754, 764, 784, 794, 796, 822, 838, 853, 863, 871, 886, 898, 914, 930, 938, 939, 955, 959, 977, 993, 998, 1008, 1021, 1023, 1028, 1033, 1045, 1058, 1075, 1081, 1089, 1099, 1107, 1113, 1123, 1128, 1137, 1144, 1153, 1164, 1176, 1188, 1198, 1209, 1215, 1219, 1223, 1244, 1250, 1257, 1260, 1261, 1268, 1284, 1294, 1296, 1302, 1311, 1315, 1318, 1324, 1327, 1332, 1338, 1342, 1347, 1360, 1369, 1375, 1376, 1385, 1396, 1405, 1407, 1414, 1426, 1458, 1460, 1475, 1485, 1489, 1490, 1495, 1496, 1500, 1501, 1504, 1509, 1510, 1511, 1527, 1532, 1760, 2993, 2995, 2997, 3021, 3031, 3034, 3035, 3036, 3036, 3038, 3040, 3042, 3049, 3052, 3057, 3059, 3061, 3072, 3084, 3084, 3089, 3090, 3094, 3100, 3100, 3104, 3107, 3112, 3116, 3126, 3151, 3481, 3519, 3861
Zero-point energy: 329.2 kcal/mol
Entropy at 298.15 K (vibrations below 60 cm^-1 counted as 60): 687.3 J/(mol K)
Rotational constants (GHz): 0.453, 0.105, 0.094

### C[C@H]1N[C@@H]1N[C@]12CCC[C@H]1CC[C@H](C(=O)[C@H]1CC[C@H](CCO)C1)C2, C20H34N2O2

Vibrational wavenumbers, cm⁻¹: 11, 18, 26, 28, 47, 57, 73, 87, 96, 111, 129, 146, 165, 182, 194, 211, 215, 223, 252, 265, 277, 287, 306, 321, 330, 376, 378, 384, 423, 436, 467, 483, 500, 532, 552, 585, 601, 655, 671, 716, 723, 740, 752, 776, 784, 808, 810, 837, 858, 872, 880, 885, 890, 909, 916, 924, 935, 938, 964, 975, 983, 988, 993, 1002, 1010, 1022, 1030, 1040, 1058, 1075, 1083, 1089, 1104, 1111, 1113, 1127, 1132, 1134, 1137, 1150, 1153, 1165, 1168, 1189, 1196, 1218, 1225, 1234, 1244, 1251, 1254, 1258, 1268, 1284, 1286, 1292, 1294, 1299, 1308, 1311, 1319, 1322, 1334, 1335, 1339, 1348, 1351, 1357, 1372, 1373, 1377, 1382, 1389, 1396, 1414, 1417, 1419, 1428, 1467, 1476, 1482, 1482, 1488, 1494, 1495, 1498, 1501, 1504, 1509, 1510, 1521, 1524, 1545, 1762, 3001, 3010, 3016, 3017, 3019, 3026, 3026, 3032, 3032, 3036, 3037, 3042, 3050, 3052, 3063, 3067, 3070, 3074, 3077, 3083, 3090, 3091, 3104, 3105, 3105, 3110, 3112, 3117, 3124, 3130, 3163, 3479, 3529, 3847
Zero-point energy: 329.0 kcal/mol
Entropy at 298.15 K (vibrations below 60 cm^-1 counted as 60): 692.8 J/(mol K)
Rotational constants (GHz): 0.375, 0.101, 0.087

### C[C@H]1N[C@]2(C(=O)Nc3ccccc3Cl)OCC[C@H]2C[C@H]1C(F)(F)F, C16H18ClF3N2O2

Vibrational wavenumbers, cm⁻¹: 18, 23, 53, 70, 81, 93, 96, 131, 147, 151, 174, 198, 222, 241, 262, 282, 287, 297, 317, 328, 340, 365, 385, 432, 441, 447, 457, 502, 516, 551, 554, 573, 590, 595, 620, 674, 682, 694, 705, 725, 728, 763, 769, 811, 817, 845, 852, 882, 899, 905, 922, 951, 963, 978, 991, 1000, 1022, 1029, 1056, 1058, 1077, 1094, 1114, 1134, 1146, 1154, 1166, 1175, 1178, 1191, 1201, 1216, 1220, 1248, 1252, 1265, 1281, 1303, 1307, 1311, 1325, 1336, 1343, 1365, 1376, 1381, 1400, 1419, 1424, 1431, 1467, 1479, 1502, 1504, 1507, 1515, 1516, 1531, 1576, 1630, 1645, 1744, 2992, 3036, 3054, 3062, 3065, 3078, 3086, 3120, 3120, 3134, 3143, 3154, 3193, 3205, 3217, 3252, 3502, 3542
Zero-point energy: 208.7 kcal/mol
Entropy at 298.15 K (vibrations below 60 cm^-1 counted as 60): 623.3 J/(mol K)
Rotational constants (GHz): 0.347, 0.140, 0.124